**Proton affinities, computed (isolated molecules, 298.15 K, ±3 kJ/mol)**

**CC(=O)Oc1cc(N)nc(CN)n1**

{"ion_formed": "CC(=O)Oc1cc(N)nc(CN)[nH+]1", "atom": "N", "proton_affinity_kj_per_mol": 994.4}
{"ion_formed": "CC(=O)Oc1cc(N)[nH+]c(CN)n1", "atom": "N", "proton_affinity_kj_per_mol": 973.0}
{"ion_formed": "CC(=O)Oc1cc(N)nc(C[NH3+])n1", "atom": "N", "proton_affinity_kj_per_mol": 969.6}
{"ion_formed": "CC(=O)Oc1cc([NH3+])nc(CN)n1", "atom": "N", "proton_affinity_kj_per_mol": 843.4}

**CC(=O)Oc1nc(C(C)C)cc(S(C)(=O)=O)n1**

{"ion_formed": "CC(=O)Oc1nc(S(C)(=O)=O)cc(C(C)C)[nH+]1", "atom": "N", "proton_affinity_kj_per_mol": 907.6}
{"ion_formed": "CC(=O)Oc1nc(C(C)C)cc(S(C)(=O)=O)[nH+]1", "atom": "N", "proton_affinity_kj_per_mol": 903.4}
{"ion_formed": "CC(=O)Oc1nc(C(C)C)cc(S(C)(=O)=[OH+])n1", "atom": "O", "proton_affinity_kj_per_mol": 830.3}

**CC(=O)Oc1nc(CN)cc(S(C)(=O)=O)n1**

{"ion_formed": "CC(=O)Oc1nc(S(C)(=O)=O)cc(CN)[nH+]1", "atom": "N", "proton_affinity_kj_per_mol": 925.2}
{"ion_formed": "CC(=O)Oc1nc(C[NH3+])cc(S(C)(=O)=O)n1", "atom": "N", "proton_affinity_kj_per_mol": 914.8}
{"ion_formed": "CC(=O)Oc1nc(CN)cc(S(C)(=O)=O)[nH+]1", "atom": "N", "proton_affinity_kj_per_mol": 909.4}
{"ion_formed": "CC(=O)Oc1nc(CN)cc(S(C)(=O)=[OH+])n1", "atom": "O", "proton_affinity_kj_per_mol": 838.1}

**CC(=O)Oc1nc(N)cc(-c2ccccc2)n1**

{"ion_formed": "CC(=O)Oc1nc(N)cc(-c2ccccc2)[nH+]1", "atom": "N", "proton_affinity_kj_per_mol": 983.7}
{"ion_formed": "CC(=O)Oc1nc(-c2ccccc2)cc(N)[nH+]1", "atom": "N", "proton_affinity_kj_per_mol": 952.4}
{"ion_formed": "CC(=O)Oc1nc([NH3+])cc(-c2ccccc2)n1", "atom": "N", "proton_affinity_kj_per_mol": 845.2}

**CC(=O)Oc1nc(O)cc(S(C)(=O)=O)n1**

{"ion_formed": "CC(=O)Oc1nc(O)cc(S(C)(=O)=O)[nH+]1", "atom": "N", "proton_affinity_kj_per_mol": 899.2}
{"ion_formed": "CC(=O)Oc1nc(S(C)(=O)=O)cc(O)[nH+]1", "atom": "N", "proton_affinity_kj_per_mol": 869.6}
{"ion_formed": "CC(=O)Oc1nc(O)cc(S(C)(=O)=[OH+])n1", "atom": "O", "proton_affinity_kj_per_mol": 824.9}
{"ion_formed": "CC(=O)Oc1nc([OH2+])cc(S(C)(=O)=O)n1", "atom": "O", "proton_affinity_kj_per_mol": 677.4}

**CC(=O)c1cc(-c2ccccc2)nc(C(C)C)n1**

{"ion_formed": "CC(=O)c1cc(-c2ccccc2)nc(C(C)C)[nH+]1", "atom": "N", "proton_affinity_kj_per_mol": 954.0}
{"ion_formed": "CC(=O)c1cc(-c2ccccc2)[nH+]c(C(C)C)n1", "atom": "N", "proton_affinity_kj_per_mol": 938.0}
{"ion_formed": "CC(=[OH+])c1cc(-c2ccccc2)nc(C(C)C)n1", "atom": "O", "proton_affinity_kj_per_mol": 874.1}